Conformers (calculated, isolated molecules, atoms numbered as in the SMILES, hydrogens last, ±0.4 kJ/mol)

Cc1cnc(C(N)=O)o1

{"conformer": "1", "shape": "N4-C5-C6-N7 -1°; C5-C6-N7-H14 179°", "energy_above_the_lowest_kj_per_mol": 0.00}
{"conformer": "2", "shape": "N4-C5-C6-N7 180°; C5-C6-N7-H14 178°", "energy_above_the_lowest_kj_per_mol": 15.57}

Cc1cnc(C)c2ccc(P(C)C)cc12

{"conformer": "1", "shape": "C9-C10-P11-C12 -51°", "energy_above_the_lowest_kj_per_mol": 0.00}
{"conformer": "2", "shape": "C9-C10-P11-C12 31°", "energy_above_the_lowest_kj_per_mol": 2.69}
{"conformer": "3", "shape": "C9-C10-P11-C12 -129°", "energy_above_the_lowest_kj_per_mol": 2.78}

Cc1cnc(CC(=O)c2c([Si](C)(C)C)cncc2[Si](C)(C)C)cn1

{"conformer": "1", "shape": "N4-C5-C6-C7 120°; C5-C6-C7-O8 23°; C6-C7-C9-C10 -108°; C9-C10-Si11-C12 -75°; C17-C18-Si19-C20 -145°", "energy_above_the_lowest_kj_per_mol": 0.00}
{"conformer": "2", "shape": "N4-C5-C6-C7 -90°; C5-C6-C7-O8 -16°; C6-C7-C9-C10 -71°; C9-C10-Si11-C12 -153°; C17-C18-Si19-C20 -103°", "energy_above_the_lowest_kj_per_mol": 0.51}
{"conformer": "3", "shape": "N4-C5-C6-C7 -129°; C5-C6-C7-O8 -8°; C6-C7-C9-C10 -105°; C9-C10-Si11-C12 -75°; C17-C18-Si19-C20 -153°", "energy_above_the_lowest_kj_per_mol": 3.87}
{"conformer": "4", "shape": "N4-C5-C6-C7 -78°; C5-C6-C7-O8 -95°; C6-C7-C9-C10 58°; C9-C10-Si11-C12 23°; C17-C18-Si19-C20 -16°", "energy_above_the_lowest_kj_per_mol": 4.30}

Cc1cnc(C[C@]2(OC(F)(F)F)CNC[C@H]3CCCC[C@H]32)nc1

{"conformer": "1", "shape": "N4-C5-C6-C7 -88°; C5-C6-C7-O8 -54°; C6-C7-O8-C9 -84°; C7-O8-C9-F10 167°; C6 on C7 axial; O8 on C7 equatorial; C17 on C16 equatorial; C20 on C21 axial; C15 on C16 axial; C7 on C21 equatorial", "energy_above_the_lowest_kj_per_mol": 0.00}
{"conformer": "2", "shape": "N4-C5-C6-C7 90°; C5-C6-C7-O8 -55°; C6-C7-O8-C9 -84°; C7-O8-C9-F10 -76°; C6 on C7 axial; O8 on C7 equatorial; C17 on C16 equatorial; C20 on C21 axial; C15 on C16 axial; C7 on C21 equatorial", "energy_above_the_lowest_kj_per_mol": 0.09}
{"conformer": "3", "shape": "N4-C5-C6-C7 -97°; C5-C6-C7-O8 72°; C6-C7-O8-C9 -115°; C7-O8-C9-F10 -67°; C6 on C7 axial; O8 on C7 equatorial; C17 on C16 equatorial; C20 on C21 axial; C15 on C16 axial; C7 on C21 equatorial", "energy_above_the_lowest_kj_per_mol": 0.41}
{"conformer": "4", "shape": "N4-C5-C6-C7 -87°; C5-C6-C7-O8 78°; C6-C7-O8-C9 53°; C7-O8-C9-F10 156°; C6 on C7 axial; O8 on C7 equatorial; C17 on C16 equatorial; C20 on C21 axial; C15 on C16 axial; C7 on C21 equatorial", "energy_above_the_lowest_kj_per_mol": 2.63}
{"conformer": "5", "shape": "N4-C5-C6-C7 -82°; C5-C6-C7-O8 -166°; C6-C7-O8-C9 -46°; C7-O8-C9-F10 -161°; C6 on C7 axial; O8 on C7 equatorial; C17 on C16 equatorial; C20 on C21 axial; C15 on C16 axial; C7 on C21 equatorial; hydrogen bond N14-H···N4 2.24 Å", "energy_above_the_lowest_kj_per_mol": 6.99}

Cc1cnc(C[C@H]2C[C@H]3CCO[C@H]3N2)nc1

{"conformer": "1", "shape": "N4-C5-C6-C7 -101°; C5-C6-C7-C8 67°", "energy_above_the_lowest_kj_per_mol": 0.00}
{"conformer": "2", "shape": "N4-C5-C6-C7 -53°; C5-C6-C7-C8 -177°", "energy_above_the_lowest_kj_per_mol": 1.17}
{"conformer": "3", "shape": "N4-C5-C6-C7 -104°; C5-C6-C7-C8 65°", "energy_above_the_lowest_kj_per_mol": 1.66}
{"conformer": "4", "shape": "N4-C5-C6-C7 -103°; C5-C6-C7-C8 64°", "energy_above_the_lowest_kj_per_mol": 1.74}
{"conformer": "5", "shape": "N4-C5-C6-C7 81°; C5-C6-C7-C8 -71°", "energy_above_the_lowest_kj_per_mol": 1.84}

Cc1cnc(CNc2ccc3c(c2)CCC3)[nH]1

{"conformer": "1", "shape": "N4-C5-C6-N7 155°; C5-C6-N7-C8 -81°; C6-N7-C8-C9 -163°", "energy_above_the_lowest_kj_per_mol": 0.00}
{"conformer": "2", "shape": "N4-C5-C6-N7 156°; C5-C6-N7-C8 -80°; C6-N7-C8-C9 -163°", "energy_above_the_lowest_kj_per_mol": 0.02}
{"conformer": "3", "shape": "N4-C5-C6-N7 156°; C5-C6-N7-C8 -81°; C6-N7-C8-C9 20°", "energy_above_the_lowest_kj_per_mol": 0.83}
{"conformer": "4", "shape": "N4-C5-C6-N7 157°; C5-C6-N7-C8 -82°; C6-N7-C8-C9 21°", "energy_above_the_lowest_kj_per_mol": 0.92}
{"conformer": "5", "shape": "N4-C5-C6-N7 -126°; C5-C6-N7-C8 -69°; C6-N7-C8-C9 151°", "energy_above_the_lowest_kj_per_mol": 4.10}